Bond lengths and angles, computed (isolated molecules, atoms numbered as in the SMILES, hydrogens last)

NN[C@H]1N[C@@H](N)[C@@H]2NCC[C@H]12

bond: length (Å)
N1-N2: 1.428
N2-C3: 1.436
C3-N4: 1.478
N4-C5: 1.474
C5-N6: 1.437
C5-C7: 1.544
C7-N8: 1.458
N8-C9: 1.463
C9-C10: 1.525
C10-C11: 1.532
C11-C3: 1.537
C11-C7: 1.544

angle: value (degrees)
N1-N2-C3: 113.9
N2-C3-N4: 114.9
N2-C3-C11: 112.2
N4-C3-C11: 106.6
C3-N4-C5: 102.1
N4-C5-N6: 116.2
N4-C5-C7: 105.8
N6-C5-C7: 111.7
C5-C7-N8: 116.5
C5-C7-C11: 104.2
N8-C7-C11: 105.1
C7-N8-C9: 106.2
N8-C9-C10: 101.8
C9-C10-C11: 102.8

C#C[C@@H]1CC[C@@H](COC)CC1

bond: length (Å)
C1#C2: 1.206
C2-C3: 1.462
C3-C4: 1.533
C4-C5: 1.524
C5-C6: 1.526
C6-C7: 1.513
C7-O8: 1.410
O8-C9: 1.407
C6-C10: 1.526
C10-C11: 1.523
C11-C3: 1.533

angle: value (degrees)
C1-C2-C3: 178.3
C2-C3-C4: 111.0
C2-C3-C11: 111.2
C4-C3-C11: 110.3
C3-C4-C5: 111.1
C4-C5-C6: 111.6
C5-C6-C7: 110.3
C5-C6-C10: 110.3
C7-C6-C10: 111.7
C6-C7-O8: 109.5
C7-O8-C9: 111.5
C6-C10-C11: 111.5
C10-C11-C3: 111.1